Acidities of NC(=O)c1cnc(S)cn1 (computed, isolated molecules, 298.15 K, from a machine-learned potential, ±0.02 eV)

ion formed	atom	deprotonation enthalpy (eV)
NC(=O)c1cnc([S-])cn1	S	14.095
[NH-]C(=O)c1cnc(S)cn1	N	15.386